Conformers of C=C[C@@H](Br)S/C=C/c1ccc(C(F)(F)F)cc1 (computed, isolated molecules, atoms numbered as in the SMILES, hydrogens last, ±0.1 kcal/mol)

conformer  shape                                                                                           energy above the lowest (kcal/mol)
1          C1-C2-C3-Br4 115°; C2-C3-S5-C6 179°; C3-S5-C6-C7 -146°; C6-C7-C8-C9 12°; C10-C11-C12-F13 -37°   0.00
2          C1-C2-C3-Br4 114°; C2-C3-S5-C6 -59°; C3-S5-C6-C7 144°; C6-C7-C8-C9 169°; C10-C11-C12-F13 77°    0.20
3          C1-C2-C3-Br4 -8°; C2-C3-S5-C6 -60°; C3-S5-C6-C7 -157°; C6-C7-C8-C9 -177°; C10-C11-C12-F13 163°  0.47
4          C1-C2-C3-Br4 124°; C2-C3-S5-C6 64°; C3-S5-C6-C7 143°; C6-C7-C8-C9 -14°; C10-C11-C12-F13 -155°   0.48
5          C1-C2-C3-Br4 120°; C2-C3-S5-C6 60°; C3-S5-C6-C7 -164°; C6-C7-C8-C9 5°; C10-C11-C12-F13 109°     1.22